**Proton affinities of NCCCBr (calculated, gas phase, 298.15 K, from a machine-learned potential, ±0.4 kcal/mol)**

| ion formed | atom | proton affinity (kcal/mol) |
| --- | --- | --- |
| [NH3+]CCCBr | N | 220.3 |